Computed reaction thermochemistry (gas phase, 298.15 K, machine-learned potential, ±0.7 kcal/mol):

reaction: type | reaction enthalpy (kcal/mol) | ΔG (kcal/mol)
- CC(=O)N1CCC(C(C)(C)C)CC1 + chlorine (ClCl) -> CC(=O)N1CCC(Cl)(C(C)(C)C)CC1 + hydrogen chloride (Cl): chlorination of a saturated carbon | -31.9 | -30.7
- CC(=O)N1CCC(C(C)(C)C)CC1 + chlorine (ClCl) -> CC(=O)N1CCC(C(C)(C)CCl)CC1 + hydrogen chloride (Cl): chlorination of a saturated carbon | -29.3 | -28.4
- c1cc2ccc(C3CC3)cc2o1 + hydrogen ([H][H]) -> CC(C)c1ccc2ccoc2c1: opening of the three-membered ring with hydrogen | -36.7 | -28.8
- c1cc2ccc(C3CC3)cc2o1 + chlorine (ClCl) -> Clc1coc2cc(C3CC3)ccc12 + hydrogen chloride (Cl): chlorination of the aromatic ring | -26.5 | -26.1
- CCCC=CS(C)=O + chlorine (ClCl) -> CS(=O)C=CCCCCl + hydrogen chloride (Cl): chlorination of a saturated carbon | -29.7 | -28.6
- CCCC=CS(C)=O + bromine (BrBr) -> CCCC(Br)C(Br)S(C)=O: addition of bromine to the C=C bond | -26.8 | -14.9
- CC(=O)OCCC(C)c1ccccc1 + water (O) -> acetic acid (CC(=O)O) + CC(CCO)c1ccccc1: hydrolysis of the C(=O)-O bond | 4.8 | 2.1
- CC(=O)OCCC(C)c1ccccc1 + methane (C) -> ethane (CC) + CC(CCOC=O)c1ccccc1: exchange of groups with methane | 10.6 | 9.4
- C=C(C)C=CC(=O)CN(C)C + hydroxylamine (NO) -> C=C(C)C=CC(CN(C)C)=NO + water (O): oxime formation | -11.2 | -8.8
- C=C(C)C=CC(=O)CN(C)C + water (O) -> C=C(C)CC(O)C(=O)CN(C)C: addition of water to the C=C bond | -5.6 | 6.4
- CN(C)C1COC(S)C1 + chlorine (ClCl) -> CN(C)C1CC(S)OC1Cl + hydrogen chloride (Cl): chlorination of a saturated carbon | -32.6 | -32.0
- CN(C)C1COC(S)C1 + chlorine (ClCl) -> CN(C)C1COC(S)C1Cl + hydrogen chloride (Cl): chlorination of a saturated carbon | -27.6 | -27.0
- NC(=O)C1CC(B(O)O)CC1B(O)O + chlorine (ClCl) -> NC(=O)C1CC(B(O)O)C(Cl)C1B(O)O + hydrogen chloride (Cl): chlorination of a saturated carbon | -34.3 | -33.2
- NC(=O)C1CC(B(O)O)CC1B(O)O + methane (C) -> CC1CC(B(O)O)CC1B(O)O + formamide (NC=O): exchange of groups with methane | 13.5 | 9.4
- C=CC1CCCC1C1CC1 + chlorine (ClCl) -> C=CC1CCC(Cl)C1C1CC1 + hydrogen chloride (Cl): chlorination of a saturated carbon | -31.6 | -30.3
- C=CC1CCCC1C1CC1 + hydrogen ([H][H]) -> CCC1CCCC1C1CC1: hydrogenation of the C=C bond | -29.7 | -20.9
- CO[SiH2]c1ccc(OC)cc1 + chlorine (ClCl) -> CO[SiH2]c1ccc(OCCl)cc1 + hydrogen chloride (Cl): chlorination of a saturated carbon | -29.9 | -29.2
- CO[SiH2]c1ccc(OC)cc1 + nitric acid (O[N+](=O)[O-]) -> CO[SiH2]c1ccc(OC)cc1[N+](=O)[O-] + water (O): nitration of the aromatic ring with nitric acid | -34.5 | -32.3
- N#CCCC(N)=S + water (O) -> NC(=O)CCC(N)=S: addition of water to the C≡N bond | -21.0 | -9.7
- N#CCCC(N)=S + methane (C) -> hydrogen cyanide (C#N) + CCCC(N)=S: exchange of groups with methane | 9.8 | 8.9
- CS(=O)(=O)NCCl + chlorine (ClCl) -> CS(=O)(=O)NC(Cl)Cl + hydrogen chloride (Cl): chlorination of a saturated carbon | -24.4 | -23.7
- CS(=O)(=O)NCCl + water (O) -> CS(=O)(=O)NCO + hydrogen chloride (Cl): exchange of chlorine for hydroxyl | 0.7 | 1.6
- NC(=O)CC(O)CCO + chlorine (ClCl) -> NC(=O)C(Cl)C(O)CCO + hydrogen chloride (Cl): chlorination of a saturated carbon | -27.6 | -26.3
- NC(=O)CC(O)CCO + methane (C) -> acetamide (CC(N)=O) + CC(O)CCO: exchange of groups with methane | 6.3 | 2.6